**Computed isomers of C4H3FN2O2 (isolated molecules, 298.15 K, ±0.4 kcal/mol)**

isomer: relative enthalpy (kcal/mol)
O=[N+]([O-])c1[nH]ccc1F: 57.5
NC(=O)c1nocc1F: 15.2
NC(=O)c1cc(F)no1: 8.1
Nc1nc(C=O)c(F)o1: 0.0